Geometry (computed, isolated molecules, Å, at the energy minimum)

**CC#CCC(=O)OC(=O)CC(F)F, C8H8F2O3**

21
CC#CCC(=O)OC(=O)CC(F)F
C 0.121 0.720 3.048
C 0.695 1.067 1.751
C 1.171 1.368 0.685
C 1.740 1.707 -0.616
C 2.027 0.502 -1.491
O 2.959 0.404 -2.221
O 1.172 -0.589 -1.338
C -0.170 -0.368 -1.283
O -0.697 0.625 -1.694
C -0.868 -1.532 -0.645
C -2.342 -1.533 -0.950
F -2.540 -1.894 -2.242
F -2.955 -2.464 -0.173
H -0.964 0.658 2.986
H 0.502 -0.240 3.393
H 0.376 1.473 3.790
H 2.686 2.232 -0.511
H 1.055 2.351 -1.167
H -0.423 -2.471 -0.968
H -0.720 -1.443 0.433
H -2.825 -0.572 -0.788

Rotational constants (GHz): 0.969, 0.511, 0.370

**CC#CCC(=O)OC(=O)CNC(C)=O, C9H11NO4**

25
CC#CCC(=O)OC(=O)CNC(C)=O
C -1.222 -0.850 2.624
C -1.518 -1.278 1.261
C -1.757 -1.638 0.135
C -2.038 -2.041 -1.239
C -2.295 -0.881 -2.180
O -3.066 -0.899 -3.084
O -1.629 0.308 -1.887
C -0.310 0.260 -1.556
O 0.420 -0.642 -1.851
C 0.086 1.526 -0.840
N 1.491 1.561 -0.553
C 1.944 1.308 0.711
C 3.430 1.096 0.829
O 1.199 1.261 1.673
H -2.098 -0.392 3.079
H -0.409 -0.127 2.622
H -0.929 -1.704 3.233
H -1.197 -2.603 -1.647
H -2.922 -2.673 -1.298
H -0.230 2.377 -1.443
H -0.453 1.563 0.105
H 2.126 1.391 -1.313
H 3.981 1.503 -0.016
H 3.778 1.552 1.751
H 3.617 0.024 0.887

Rotational constants (GHz): 1.024, 0.456, 0.355

**CC#CCC(=O)OC(=O)Cc1ccc(N)cc1, C13H13NO3**

30
CC#CCC(=O)OC(=O)Cc1ccc(N)cc1
C -1.211 -1.986 1.316
C -1.930 -0.851 0.747
C -2.541 0.079 0.283
C -3.288 1.190 -0.297
C -2.607 1.816 -1.494
O -3.157 2.088 -2.514
O -1.231 2.008 -1.420
C -0.649 2.492 -0.278
O -1.266 2.978 0.626
C 0.848 2.368 -0.368
C 1.301 0.937 -0.216
C 1.782 0.475 1.006
C 2.191 -0.843 1.165
C 2.120 -1.737 0.097
N 2.447 -3.084 0.272
C 1.636 -1.279 -1.130
C 1.234 0.040 -1.281
H -0.607 -1.672 2.165
H -0.544 -2.430 0.579
H -1.912 -2.748 1.652
H -3.433 1.974 0.446
H -4.264 0.864 -0.650
H 1.267 2.989 0.419
H 1.160 2.762 -1.336
H 1.840 1.153 1.848
H 2.561 -1.182 2.124
H 3.103 -3.257 1.015
H 2.723 -3.555 -0.574
H 1.570 -1.962 -1.967
H 0.857 0.375 -2.238

Rotational constants (GHz): 0.785, 0.326, 0.287